## Conformers, calculated (gas phase, atoms numbered as in the SMILES, hydrogens last, from a machine-learned potential, ±0.1 kcal/mol)

### C=C(C)CC(=O)OC(=O)C[Si](C)(C)C

conformer	shape	relative energy (kcal/mol)
1	C1-C2-C4-C5 -122°; C2-C4-C5-O6 -122°; C4-C5-O7-C8 47°; C5-O7-C8-O9 3°; O7-C8-C10-Si11 92°	0.00
2	C1-C2-C4-C5 -124°; C2-C4-C5-O6 -112°; C4-C5-O7-C8 -137°; C5-O7-C8-O9 22°; O7-C8-C10-Si11 -84°	0.54
3	C1-C2-C4-C5 108°; C2-C4-C5-O6 86°; C4-C5-O7-C8 -169°; C5-O7-C8-O9 45°; O7-C8-C10-Si11 88°	0.57
4	C1-C2-C4-C5 -124°; C2-C4-C5-O6 -111°; C4-C5-O7-C8 -138°; C5-O7-C8-O9 23°; O7-C8-C10-Si11 -86°	0.59
5	C1-C2-C4-C5 -115°; C2-C4-C5-O6 0°; C4-C5-O7-C8 149°; C5-O7-C8-O9 -31°; O7-C8-C10-Si11 79°	1.79

### C=C(C)CC(=O)OC(=O)Cc1ccc(C)cc1

conformer	shape	relative energy (kcal/mol)
1	C1-C2-C4-C5 -123°; C2-C4-C5-O6 -133°; C4-C5-O7-C8 45°; C5-O7-C8-O9 18°; O7-C8-C10-C11 59°	0.00
2	C1-C2-C4-C5 -101°; C2-C4-C5-O6 -82°; C4-C5-O7-C8 -167°; C5-O7-C8-O9 -140°; O7-C8-C10-C11 43°	0.27
3	C1-C2-C4-C5 112°; C2-C4-C5-O6 -4°; C4-C5-O7-C8 153°; C5-O7-C8-O9 144°; O7-C8-C10-C11 -38°	0.36
4	C1-C2-C4-C5 -118°; C2-C4-C5-O6 -130°; C4-C5-O7-C8 49°; C5-O7-C8-O9 15°; O7-C8-C10-C11 -75°	1.95
5	C1-C2-C4-C5 -118°; C2-C4-C5-O6 -132°; C4-C5-O7-C8 51°; C5-O7-C8-O9 14°; O7-C8-C10-C11 -83°	2.02

### C=C(C)CC(=O)OC(=O)Cc1ccc(F)cc1

conformer	shape	relative energy (kcal/mol)
1	C1-C2-C4-C5 119°; C2-C4-C5-O6 128°; C4-C5-O7-C8 -49°; C5-O7-C8-O9 -14°; O7-C8-C10-C11 -79°	0.00
2	C1-C2-C4-C5 -118°; C2-C4-C5-O6 -131°; C4-C5-O7-C8 52°; C5-O7-C8-O9 14°; O7-C8-C10-C11 -72°	2.22
3	C1-C2-C4-C5 -109°; C2-C4-C5-O6 93°; C4-C5-O7-C8 -170°; C5-O7-C8-O9 -138°; O7-C8-C10-C11 41°	2.40
4	C1-C2-C4-C5 -108°; C2-C4-C5-O6 -67°; C4-C5-O7-C8 169°; C5-O7-C8-O9 140°; O7-C8-C10-C11 -40°	2.45

### C=C(C)CC(=O)OC(C)=O

conformer	shape	relative energy (kcal/mol)
1	C1-C2-C4-C5 114°; C2-C4-C5-O6 -4°; C4-C5-O7-C8 171°; C5-O7-C8-C9 -38°	0.00
2	C1-C2-C4-C5 -108°; C2-C4-C5-O6 -89°; C4-C5-O7-C8 -166°; C5-O7-C8-C9 41°	0.02
3	C1-C2-C4-C5 115°; C2-C4-C5-O6 -7°; C4-C5-O7-C8 151°; C5-O7-C8-C9 156°	0.10
4	C1-C2-C4-C5 -109°; C2-C4-C5-O6 -18°; C4-C5-O7-C8 42°; C5-O7-C8-C9 -172°	0.47
5	C1-C2-C4-C5 -106°; C2-C4-C5-O6 -81°; C4-C5-O7-C8 176°; C5-O7-C8-C9 -40°	0.56

### C=CCC(=O)OC(=O)CC#N

conformer	shape	relative energy (kcal/mol)
1	C1-C2-C3-C4 -122°; C2-C3-C4-O5 2°; C3-C4-O6-C7 -163°; C4-O6-C7-O8 -138°; O6-C7-C9-C10 30°	0.00
2	C1-C2-C3-C4 -118°; C2-C3-C4-O5 -112°; C3-C4-O6-C7 -167°; C4-O6-C7-O8 -140°; O6-C7-C9-C10 31°	0.24
3	C1-C2-C3-C4 -118°; C2-C3-C4-O5 126°; C3-C4-O6-C7 -166°; C4-O6-C7-O8 -137°; O6-C7-C9-C10 29°	0.32
4	C1-C2-C3-C4 -117°; C2-C3-C4-O5 -134°; C3-C4-O6-C7 48°; C4-O6-C7-O8 18°; O6-C7-C9-C10 -180°	0.64

### C=CCC(=O)OC(=O)CC(=C)C

conformer	shape	relative energy (kcal/mol)
1	C1-C2-C3-C4 -115°; C2-C3-C4-O5 -129°; C3-C4-O6-C7 50°; C4-O6-C7-O8 12°; O6-C7-C9-C10 82°	0.00
2	C1-C2-C3-C4 -125°; C2-C3-C4-O5 -8°; C3-C4-O6-C7 -72°; C4-O6-C7-O8 -6°; O6-C7-C9-C10 -92°	0.67
3	C1-C2-C3-C4 -126°; C2-C3-C4-O5 -10°; C3-C4-O6-C7 -74°; C4-O6-C7-O8 -2°; O6-C7-C9-C10 -176°	0.79
4	C1-C2-C3-C4 -128°; C2-C3-C4-O5 -27°; C3-C4-O6-C7 42°; C4-O6-C7-O8 9°; O6-C7-C9-C10 175°	0.79